# Geometry and vibrations (calculated, gas phase, Å, at the energy minimum)

## CC(=O)N[C@H]1C=C[C@H](C(F)(F)F)C=C1, C9H10F3NO

Frequencies (harmonic, cm-1): 23, 27, 47, 66, 78, 113, 171, 200, 270, 317, 360, 381, 413, 451, 473, 491, 551, 572, 579, 589, 623, 641, 713, 759, 767, 883, 901, 932, 979, 986, 999, 1008, 1019, 1040, 1060, 1124, 1133, 1157, 1186, 1204, 1224, 1259, 1304, 1339, 1356, 1360, 1378, 1406, 1414, 1448, 1479, 1494, 1533, 1692, 1738, 1749, 3029, 3057, 3058, 3138, 3155, 3171, 3174, 3193, 3194, 3634
Zero-point energy: 114.7 kcal/mol
Entropy at 298.15 K (vibrations below 60 cm^-1 counted as 60): 487.3 J/(mol K)
Rotational constants (GHz): 2.038, 0.294, 0.284

24
C9H10F3NO
H 0.16 -2.00 -0.69
N 0.42 -1.71 0.23
H 1.02 -0.20 1.46
C 0.83 1.43 -1.28
H 0.85 -4.68 1.35
C 0.49 -0.28 0.51
O 0.49 -2.30 2.41
H 0.26 -4.20 -0.25
C 1.28 0.40 -0.57
C -0.39 3.51 -0.73
H -2.35 1.69 0.12
F -1.60 4.09 -0.61
H 2.27 -0.00 -0.76
C -0.53 2.04 -1.08
H -1.51 -0.18 1.41
H 1.45 1.87 -2.04
C 0.37 -2.62 1.25
C -0.88 0.30 0.67
F 0.26 3.70 0.42
C 0.14 -4.05 0.82
F 0.27 4.17 -1.68
C -1.35 1.33 -0.04
H -0.86 -4.35 1.12
H -1.07 2.04 -2.03

## CC(=O)N[C@H]1C=C[C@@H](C2CC2)C=C1, C11H15NO

Frequencies (harmonic, cm-1): 23, 30, 52, 74, 95, 133, 168, 213, 275, 321, 327, 401, 418, 457, 512, 551, 579, 582, 622, 652, 740, 753, 784, 833, 882, 889, 909, 941, 952, 989, 1001, 1004, 1008, 1026, 1046, 1050, 1060, 1076, 1120, 1128, 1139, 1167, 1183, 1202, 1217, 1222, 1261, 1283, 1341, 1352, 1376, 1405, 1408, 1411, 1446, 1474, 1480, 1494, 1516, 1534, 1686, 1731, 1744, 2977, 3055, 3057, 3138, 3140, 3144, 3153, 3154, 3155, 3156, 3176, 3180, 3227, 3240, 3635
Zero-point energy: 150.6 kcal/mol
Entropy at 298.15 K (vibrations below 60 cm^-1 counted as 60): 476.9 J/(mol K)
Rotational constants (GHz): 2.209, 0.340, 0.335

28
C11H15NO
H -0.78 2.48 -0.98
H -1.69 3.41 2.48
C 0.42 -3.51 -0.74
H 0.13 -1.48 -2.20
N 0.73 -2.22 -0.41
H 1.72 2.01 -0.74
H -2.10 3.64 0.72
H -2.40 0.81 0.07
H 1.57 -4.17 0.99
C -1.12 -0.67 -0.69
H 2.24 -0.23 -1.46
C -1.35 3.38 1.46
H 0.01 1.69 1.87
C 0.94 1.26 -0.75
C -0.42 1.70 -0.29
C 0.07 3.79 1.18
C -0.34 2.35 1.08
C 0.23 -1.09 -1.18
O -0.18 -3.79 -1.75
C 1.23 0.02 -1.14
H -1.88 -1.44 -0.67
C -1.41 0.57 -0.29
H 0.02 -4.99 0.72
C 0.89 -4.56 0.24
H 0.69 4.09 2.01
H 1.39 -5.35 -0.32
H 1.11 -2.03 0.51
H 0.27 4.31 0.26

## CC(=O)N[C@H]1C=C[C@H](C2CC2)C=C1, C11H15NO

Frequencies (harmonic, cm-1): 21, 30, 49, 73, 87, 128, 164, 204, 267, 314, 363, 408, 434, 461, 489, 515, 578, 609, 638, 645, 738, 762, 784, 834, 872, 892, 908, 940, 953, 987, 997, 1000, 1013, 1025, 1042, 1049, 1059, 1076, 1121, 1130, 1140, 1167, 1182, 1202, 1217, 1223, 1261, 1284, 1342, 1354, 1378, 1405, 1408, 1412, 1445, 1474, 1479, 1494, 1516, 1535, 1686, 1730, 1744, 2979, 3057, 3057, 3138, 3140, 3144, 3153, 3154, 3155, 3160, 3175, 3179, 3227, 3240, 3635
Zero-point energy: 150.6 kcal/mol
Entropy at 298.15 K (vibrations below 60 cm^-1 counted as 60): 477.7 J/(mol K)
Rotational constants (GHz): 2.720, 0.328, 0.315

28
C11H15NO
C 0.79 -0.34 1.32
C -0.38 1.29 -0.13
H -0.53 1.17 1.98
H -2.63 -3.69 -1.80
H 1.22 -2.22 0.48
O -0.33 -2.10 -3.52
H -0.82 2.27 -0.28
H -2.98 -2.84 -3.32
C 0.90 3.42 2.04
H 1.04 1.94 3.69
H -0.83 0.66 -2.09
C 1.31 2.08 1.50
C 0.19 -0.97 -1.02
H 0.95 -1.11 -1.79
H -0.15 3.58 2.22
H 2.65 2.64 3.19
H -1.51 -2.17 -0.61
C 1.62 2.43 2.92
N -0.82 -1.98 -1.31
C -2.21 -3.36 -2.75
H 1.45 4.29 1.70
C 0.79 -1.24 0.33
H 2.14 2.06 0.81
C -1.04 -2.43 -2.58
H 1.25 -0.60 2.27
C 0.24 1.04 1.21
H -1.89 -4.22 -3.33
C -0.39 0.41 -1.13

## CC(=O)N[C@H]1C=C[C@H]([C@@H]2CO2)C=C1, C10H13NO2

Frequencies (harmonic, cm-1): 26, 31, 51, 70, 85, 127, 171, 203, 282, 323, 371, 406, 439, 459, 500, 526, 578, 610, 638, 646, 750, 766, 857, 865, 891, 915, 952, 980, 993, 1002, 1009, 1020, 1037, 1060, 1098, 1123, 1132, 1140, 1163, 1181, 1182, 1217, 1260, 1268, 1285, 1342, 1355, 1377, 1405, 1411, 1439, 1446, 1480, 1494, 1532, 1534, 1686, 1731, 1744, 3009, 3055, 3057, 3110, 3130, 3138, 3154, 3155, 3162, 3181, 3182, 3206, 3638
Zero-point energy: 135.6 kcal/mol
Entropy at 298.15 K (vibrations below 60 cm^-1 counted as 60): 475.2 J/(mol K)
Rotational constants (GHz): 2.801, 0.327, 0.313

26
C10H13NO2
O 0.46 -0.30 -3.72
H 0.02 -2.15 -1.22
C 0.99 0.77 0.87
C 0.38 -1.32 -3.05
H 0.21 -0.06 2.67
H 0.19 3.40 3.96
H -2.37 -0.73 -0.47
H -0.70 0.62 -1.85
H 1.72 0.66 -1.10
H 0.32 -2.79 -4.58
C -0.36 -0.07 -1.07
H -2.18 -0.22 1.89
C 0.88 0.49 -0.43
C -0.13 0.58 1.85
O -1.22 1.83 3.71
H 0.48 -3.49 -2.96
C -1.46 -0.30 -0.08
H 0.84 1.70 4.22
C -0.49 1.91 2.48
H -0.86 2.66 1.79
C 0.12 2.34 3.74
H 1.92 1.16 1.25
C 0.77 -2.67 -3.61
C -1.35 -0.03 1.22
N -0.06 -1.31 -1.77
H 1.85 -2.68 -3.74

## CC(=O)N[C@H]1C=C[C@@H](CCO)C=C1, C10H15NO2

Frequencies (harmonic, cm-1): 26, 52, 65, 89, 103, 130, 160, 207, 232, 250, 300, 308, 352, 413, 492, 504, 557, 572, 595, 606, 663, 710, 751, 759, 806, 883, 899, 929, 958, 979, 996, 1000, 1004, 1016, 1057, 1062, 1071, 1116, 1123, 1125, 1179, 1197, 1212, 1257, 1277, 1312, 1342, 1361, 1372, 1390, 1398, 1406, 1420, 1441, 1442, 1480, 1482, 1494, 1518, 1550, 1688, 1729, 1735, 3002, 3015, 3028, 3056, 3061, 3080, 3106, 3137, 3143, 3147, 3152, 3177, 3180, 3555, 3834
Zero-point energy: 150.5 kcal/mol
Entropy at 298.15 K (vibrations below 60 cm^-1 counted as 60): 483.3 J/(mol K)
Rotational constants (GHz): 1.337, 0.550, 0.473

28
C10H15NO2
H -0.25 -1.40 -2.04
H -3.56 3.05 -0.49
H 2.94 -1.51 0.51
H -0.73 -3.32 -0.62
H -3.22 1.35 -0.93
C 1.19 -2.45 -0.22
H -1.12 0.60 -0.61
C -1.74 2.33 0.33
C -0.32 -2.34 -0.33
H 1.61 -2.77 -1.18
H 1.32 -1.25 2.39
C 1.93 -1.18 0.26
H -3.75 1.78 0.71
C 1.29 -0.63 1.50
H -0.75 -2.07 0.63
C 0.69 0.56 1.54
H 2.66 -0.42 -1.68
C -3.15 2.10 -0.14
H 0.76 2.49 0.63
C 1.46 1.04 -0.78
C 0.56 1.46 0.34
N -0.82 1.45 -0.14
H 1.57 1.74 -1.60
O -0.78 -1.35 -1.24
O -1.45 3.25 1.08
C 2.05 -0.15 -0.83
H 0.22 0.91 2.45
H 1.39 -3.26 0.48

## CC(=O)N[C@H]1C=C[C@H](Cc2ccccc2)C=C1, C15H17NO

Frequencies (harmonic, cm-1): 18, 25, 38, 47, 48, 70, 95, 136, 195, 199, 281, 331, 351, 365, 411, 423, 449, 478, 486, 528, 578, 590, 615, 629, 636, 657, 712, 747, 761, 771, 821, 844, 860, 898, 929, 941, 973, 988, 991, 1001, 1005, 1009, 1015, 1019, 1040, 1050, 1059, 1064, 1101, 1120, 1130, 1170, 1183, 1187, 1199, 1219, 1234, 1261, 1290, 1325, 1342, 1345, 1366, 1366, 1392, 1405, 1417, 1448, 1480, 1486, 1493, 1494, 1533, 1534, 1632, 1654, 1686, 1731, 1743, 2990, 3034, 3056, 3057, 3088, 3138, 3149, 3153, 3157, 3164, 3172, 3177, 3179, 3186, 3195, 3207, 3636
Zero-point energy: 180.0 kcal/mol
Entropy at 298.15 K (vibrations below 60 cm^-1 counted as 60): 537.8 J/(mol K)
Rotational constants (GHz): 1.577, 0.170, 0.166

34
C15H17NO
C 4.07 -0.87 2.58
C -4.37 0.54 -1.65
C 3.25 0.06 1.96
H 4.51 -2.99 -0.02
C -1.43 1.65 -0.92
C -1.94 0.29 -1.29
H -1.98 2.49 -1.31
H -3.51 -0.07 0.10
H 3.05 -1.34 -1.11
H 1.98 0.80 -1.11
H -1.45 -1.83 -0.92
H 4.36 -0.73 3.61
O -4.20 0.96 -2.78
C -5.74 0.44 -1.03
C 0.47 0.74 0.43
C -0.37 1.84 -0.13
H 2.90 0.92 2.51
C 3.33 -1.20 -0.08
H -0.06 2.86 0.10
H 5.17 -2.70 2.35
H 2.26 1.91 0.23
H 0.48 0.83 1.53
C 4.16 -2.14 0.54
C 4.53 -1.98 1.87
H -5.74 -0.12 -0.09
H -6.12 1.44 -0.85
C -0.06 -0.61 0.08
H 0.47 -1.47 0.48
C -1.13 -0.82 -0.70
H -1.97 0.20 -2.38
C 2.87 -0.09 0.62
H -6.40 -0.05 -1.74
C 1.94 0.90 -0.02
N -3.33 0.13 -0.87